Calculated electron affinities of radicals (isolated molecules, 298.15 K, from a machine-learned potential, ±2 kJ/mol)

radical: anion | electron affinity (kJ/mol)
[CH2]C(=O)NC1CCSC1: [CH2-]C(=O)NC1CCSC1 | 166.5
[CH2]C(=O)NC1CCOO1: [CH2-]C(=O)NC1CCOO1 | 174.8
CC(=O)[N]C1CCSC1: CC(=O)[N-]C1CCSC1 | 287.3